Computed conformers of CSc1ccc2ccc(SC)nc2c1 (isolated molecules, atoms numbered as in the SMILES, hydrogens last, ±0.1 kcal/mol)

conformer: shape | energy above the lowest (kcal/mol)
1: C1-S2-C3-C4 -180°; C8-C9-S10-C11 -179° | 0.00
2: C1-S2-C3-C4 1°; C8-C9-S10-C11 180° | 1.31
3: C1-S2-C3-C4 63°; C8-C9-S10-C11 -179° | 1.93
4: C1-S2-C3-C4 -105°; C8-C9-S10-C11 -180° | 2.33